Geometry of CC#CCC(=O)/N=C/c1ccc(OC)cc1, C13H13NO2 (calculated, isolated molecules, Å, at the energy minimum)

Rotational constants (GHz): 0.961, 0.213, 0.190

29
CC#CCC(=O)/N=C/c1ccc(OC)cc1 C13H13NO2
C 1.026 1.639 1.832
O 3.150 1.642 2.788
C 4.529 1.330 2.716
H -2.358 -3.488 0.654
C -3.284 -3.524 0.084
C -3.396 -2.359 -0.788
H 0.182 -0.105 -2.328
H 4.962 1.675 3.648
H 0.685 2.123 2.736
H -4.025 -0.475 -3.333
H -4.114 -3.559 0.787
C 0.159 1.345 0.803
H -4.202 0.542 -1.899
C 0.626 0.715 -0.360
H 3.903 0.417 0.476
H 5.004 1.845 1.880
C -3.497 -1.392 -1.501
H -3.291 -4.444 -0.498
H 2.342 -0.100 -1.347
C -0.264 0.405 -1.470
C 2.862 0.680 0.578
C 1.974 0.388 -0.454
O -1.834 0.667 -3.748
C -3.583 -0.223 -2.372
H -0.891 1.592 0.877
C 2.384 1.309 1.724
C -2.223 0.397 -2.636
H 4.683 0.254 2.618
N -1.507 0.702 -1.464